Proton affinities (computed, gas phase, 298.15 K, from a machine-learned potential, ±0.5 kcal/mol):

N#Cc1ccc(CCC(Br)C(N)=O)cc1:

ion formed,atom,proton affinity (kcal/mol)
N#Cc1ccc(CCC(Br)C(N)=[OH+])cc1,O,203.8
[NH+]#Cc1ccc(CCC(Br)C(N)=O)cc1,N,199.1

N#Cc1ccc(CCC(Br)C=O)cc1:

ion formed,atom,proton affinity (kcal/mol)
[NH+]#Cc1ccc(CCC(Br)C=O)cc1,N,196.6
N#Cc1ccc(CCC(Br)C=[OH+])cc1,O,190.7

NC(=O)C(Br)CCc1ccco1:

ion formed,atom,proton affinity (kcal/mol)
NC(=[OH+])C(Br)CCc1ccco1,O,215.1

NCC(Br)CCCl:

ion formed,atom,proton affinity (kcal/mol)
[NH3+]CC(Br)CCCl,N,218.9

NCCCC(Br)CO:

ion formed,atom,proton affinity (kcal/mol)
[NH3+]CCCC(Br)CO,N,225.5

Nc1ccc(CCC(Br)Br)cc1:

ion formed,atom,proton affinity (kcal/mol)
[NH3+]c1ccc(CCC(Br)Br)cc1,N,210.3